## Computed bond lengths and angles (gas phase, atoms numbered as in the SMILES, hydrogens last)

### O=C(O)[C@@H](O)C[C@@]12C[C@H](NC[C@H]3NCCS3)C[C@@H]1NC[C@H]2[N+](=O)[O-]

bond: length (Å)
O1=C2: 1.206
C2-O3: 1.336
C2-C4: 1.514
C4-O5: 1.409
C4-C6: 1.534
C6-C7: 1.534
C7-C8: 1.539
C8-C9: 1.526
C9-N10: 1.467
N10-C11: 1.455
C11-C12: 1.525
C12-N13: 1.442
N13-C14: 1.455
C14-C15: 1.536
C15-S16: 1.815
C9-C17: 1.535
C17-C18: 1.544
C18-N19: 1.459
N19-C20: 1.456
C20-C21: 1.538
C21-N22: 1.502
N22=O23: 1.225
N22-O24: 1.224
C18-C7: 1.571
C21-C7: 1.564
S16-C12: 1.865

angle: value (degrees)
O1-C2-O3: 123.9
O1-C2-C4: 123.0
O3-C2-C4: 113.1
C2-C4-O5: 108.5
C2-C4-C6: 110.6
O5-C4-C6: 111.3
C4-C6-C7: 115.8
C6-C7-C8: 111.8
C6-C7-C18: 110.7
C6-C7-C21: 114.9
C8-C7-C18: 104.2
C8-C7-C21: 112.1
C18-C7-C21: 102.1
C7-C8-C9: 107.1

### O=C(O)[C@@H](O)C[C@@]12C[C@H](NC[C@H]3NCCS3)C[C@H]1NC[C@H]2[N+](=O)[O-]

bond: length (Å)
O1=C2: 1.201
C2-O3: 1.335
C2-C4: 1.528
C4-O5: 1.419
C4-C6: 1.531
C6-C7: 1.540
C7-C8: 1.524
C8-C9: 1.573
C9-N10: 1.455
N10-C11: 1.454
C11-C12: 1.517
C12-N13: 1.436
N13-C14: 1.451
C14-C15: 1.535
C15-S16: 1.813
C9-C17: 1.559
C17-C18: 1.511
C18-N19: 1.452
N19-C20: 1.480
C20-C21: 1.565
C21-N22: 1.491
N22=O23: 1.231
N22-O24: 1.217
C18-C7: 1.544
C21-C7: 1.537
S16-C12: 1.878

angle: value (degrees)
O1-C2-O3: 122.4
O1-C2-C4: 122.4
O3-C2-C4: 115.1
C2-C4-O5: 107.0
C2-C4-C6: 112.2
O5-C4-C6: 115.5
C4-C6-C7: 117.2
C6-C7-C8: 113.9
C6-C7-C18: 110.5
C6-C7-C21: 112.5
C8-C7-C18: 99.2
C8-C7-C21: 122.1
C18-C7-C21: 95.1
C7-C8-C9: 103.8